**Calculated conformers (gas phase, atoms numbered as in the SMILES, hydrogens last, from a machine-learned potential, ±0.1 kcal/mol)**

C=CC/C=C/[C@@H](Br)OC=C:

conformer: shape | ΔE (kcal/mol)
1: C1-C2-C3-C4 117°; C2-C3-C4-C5 117°; C4-C5-C6-Br7 110°; C5-C6-O8-C9 164°; C6-O8-C9-C10 6° | 0.00
2: C1-C2-C3-C4 116°; C2-C3-C4-C5 -9°; C4-C5-C6-Br7 -120°; C5-C6-O8-C9 163°; C6-O8-C9-C10 7° | 0.12
3: C1-C2-C3-C4 118°; C2-C3-C4-C5 -10°; C4-C5-C6-Br7 112°; C5-C6-O8-C9 164°; C6-O8-C9-C10 6° | 0.17
4: C1-C2-C3-C4 121°; C2-C3-C4-C5 -122°; C4-C5-C6-Br7 111°; C5-C6-O8-C9 164°; C6-O8-C9-C10 6° | 0.51
5: C1-C2-C3-C4 119°; C2-C3-C4-C5 116°; C4-C5-C6-Br7 109°; C5-C6-O8-C9 169°; C6-O8-C9-C10 176° | 0.72

C=CC/C=C\[C@@H](Br)OC=C:

1: C1-C2-C3-C4 -10°; C2-C3-C4-C5 92°; C4-C5-C6-Br7 93°; C5-C6-O8-C9 163°; C6-O8-C9-C10 5° | 0.00
2: C1-C2-C3-C4 -117°; C2-C3-C4-C5 -109°; C4-C5-C6-Br7 87°; C5-C6-O8-C9 164°; C6-O8-C9-C10 6° | 0.02
3: C1-C2-C3-C4 14°; C2-C3-C4-C5 -97°; C4-C5-C6-Br7 111°; C5-C6-O8-C9 165°; C6-O8-C9-C10 6° | 0.25
4: C1-C2-C3-C4 -124°; C2-C3-C4-C5 84°; C4-C5-C6-Br7 89°; C5-C6-O8-C9 163°; C6-O8-C9-C10 6° | 0.40

C=CC/C=C/[C@@H](CF)OC=C:

1: C1-C2-C3-C4 -8°; C2-C3-C4-C5 115°; C4-C5-C6-C7 -108°; C5-C6-C7-F8 -168°; C5-C6-O9-C10 82° | 0.00
2: C1-C2-C3-C4 116°; C2-C3-C4-C5 118°; C4-C5-C6-C7 109°; C5-C6-C7-F8 -174°; C5-C6-O9-C10 79° | 0.70
3: C1-C2-C3-C4 15°; C2-C3-C4-C5 -116°; C4-C5-C6-C7 114°; C5-C6-C7-F8 -64°; C5-C6-O9-C10 79° | 0.80
4: C1-C2-C3-C4 117°; C2-C3-C4-C5 -10°; C4-C5-C6-C7 110°; C5-C6-C7-F8 -64°; C5-C6-O9-C10 77° | 1.00
5: C1-C2-C3-C4 -9°; C2-C3-C4-C5 119°; C4-C5-C6-C7 112°; C5-C6-C7-F8 53°; C5-C6-O9-C10 76° | 1.39

C=CC/C=C\[C@@H](CF)OC=C:

1: C1-C2-C3-C4 14°; C2-C3-C4-C5 -112°; C4-C5-C6-C7 -80°; C5-C6-C7-F8 -169°; C5-C6-O9-C10 76° | 0.00
2: C1-C2-C3-C4 -121°; C2-C3-C4-C5 98°; C4-C5-C6-C7 112°; C5-C6-C7-F8 -66°; C5-C6-O9-C10 70° | 0.78
3: C1-C2-C3-C4 117°; C2-C3-C4-C5 -92°; C4-C5-C6-C7 100°; C5-C6-C7-F8 -173°; C5-C6-O9-C10 72° | 0.79
4: C1-C2-C3-C4 117°; C2-C3-C4-C5 120°; C4-C5-C6-C7 106°; C5-C6-C7-F8 -67°; C5-C6-O9-C10 70° | 0.97

C=CC/C=C\[C@@H](OC=C)B(O)O:

1: C1-C2-C3-C4 114°; C2-C3-C4-C5 108°; C4-C5-C6-O7 150°; C5-C6-O7-C8 -169°; C6-O7-C8-C9 -1° | 0.00
2: C1-C2-C3-C4 117°; C2-C3-C4-C5 -130°; C4-C5-C6-O7 -45°; C5-C6-O7-C8 -70°; C6-O7-C8-C9 2° | 0.82
3: C1-C2-C3-C4 122°; C2-C3-C4-C5 -127°; C4-C5-C6-O7 138°; C5-C6-O7-C8 -67°; C6-O7-C8-C9 -177° | 0.87

C=CC/C=C/[C@@H](OC=C)C1CC1:

1: C1-C2-C3-C4 116°; C2-C3-C4-C5 -12°; C4-C5-C6-O7 -7°; C5-C6-O7-C8 -81°; C6-O7-C8-C9 6° | 0.00
2: C1-C2-C3-C4 10°; C2-C3-C4-C5 -116°; C4-C5-C6-O7 132°; C5-C6-O7-C8 -78°; C6-O7-C8-C9 1° | 0.09
3: C1-C2-C3-C4 -116°; C2-C3-C4-C5 -119°; C4-C5-C6-O7 139°; C5-C6-O7-C8 -76°; C6-O7-C8-C9 1° | 0.20
4: C1-C2-C3-C4 -118°; C2-C3-C4-C5 121°; C4-C5-C6-O7 130°; C5-C6-O7-C8 -78°; C6-O7-C8-C9 1° | 0.49
5: C1-C2-C3-C4 116°; C2-C3-C4-C5 118°; C4-C5-C6-O7 122°; C5-C6-O7-C8 -68°; C6-O7-C8-C9 -179° | 0.51